## Vibrations, computed (gas phase, harmonic)

### CP(C)[C@]1(B(O)O)CCC[C@@H]1CN[C@H]1CCCCN1, C13H28BN2O2P

Vibrational wavenumbers, cm⁻¹: 22, 27, 42, 51, 76, 88, 92, 124, 140, 154, 168, 202, 214, 221, 234, 241, 248, 270, 286, 298, 321, 351, 384, 398, 415, 428, 453, 464, 506, 528, 534, 556, 638, 650, 679, 688, 724, 726, 759, 797, 819, 827, 830, 836, 845, 876, 883, 903, 914, 921, 929, 937, 950, 955, 968, 977, 1000, 1018, 1023, 1051, 1066, 1070, 1077, 1092, 1106, 1122, 1137, 1161, 1176, 1197, 1206, 1216, 1222, 1252, 1269, 1292, 1300, 1305, 1313, 1319, 1330, 1332, 1337, 1350, 1359, 1365, 1370, 1376, 1377, 1390, 1394, 1402, 1429, 1462, 1469, 1473, 1480, 1481, 1484, 1487, 1494, 1496, 1504, 1509, 1514, 1522, 1526, 2936, 2960, 2988, 3021, 3024, 3030, 3035, 3037, 3037, 3042, 3048, 3058, 3076, 3077, 3078, 3087, 3089, 3096, 3101, 3104, 3116, 3120, 3121, 3134, 3492, 3522, 3861, 3867
Zero-point energy: 1097.1 kJ/mol
Entropy at 298.15 K (vibrations below 60 cm^-1 counted as 60): 625.2 J/(mol K)
Rotational constants (GHz): 0.593, 0.199, 0.179

### O=CC/C=C/c1cccc(F)c1, C10H9FO

Vibrational wavenumbers, cm⁻¹: 20, 56, 77, 114, 157, 217, 243, 295, 308, 381, 454, 465, 524, 586, 611, 683, 708, 716, 775, 792, 847, 892, 908, 909, 978, 986, 992, 1019, 1033, 1094, 1123, 1171, 1183, 1216, 1269, 1301, 1310, 1339, 1343, 1381, 1417, 1449, 1485, 1524, 1636, 1659, 1713, 1784, 2928, 3006, 3067, 3141, 3178, 3184, 3202, 3212, 3222
Zero-point energy: 426.4 kJ/mol
Entropy at 298.15 K (vibrations below 60 cm^-1 counted as 60): 438.6 J/(mol K)
Rotational constants (GHz): 1.961, 0.411, 0.348

### NC(=O)c1nc(N)cs1, C4H5N3OS

Vibrational wavenumbers, cm⁻¹: 70, 157, 162, 245, 253, 280, 338, 381, 486, 501, 569, 603, 630, 650, 691, 741, 767, 771, 893, 1006, 1095, 1105, 1154, 1212, 1392, 1411, 1491, 1586, 1612, 1654, 1761, 3258, 3571, 3601, 3677, 3747
Zero-point energy: 260.3 kJ/mol
Entropy at 298.15 K (vibrations below 60 cm^-1 counted as 60): 382.0 J/(mol K)
Rotational constants (GHz): 2.692, 1.102, 0.782

### CCCc1ccc([N+](=O)[O-])cc1, C9H11NO2

Vibrational wavenumbers, cm⁻¹: 29, 55, 60, 84, 167, 224, 245, 277, 326, 359, 418, 419, 518, 529, 642, 655, 709, 749, 764, 816, 850, 866, 878, 881, 915, 984, 995, 1036, 1064, 1085, 1121, 1130, 1134, 1197, 1236, 1252, 1315, 1323, 1338, 1350, 1387, 1388, 1419, 1448, 1493, 1502, 1508, 1517, 1535, 1583, 1650, 1655, 3030, 3036, 3040, 3065, 3088, 3111, 3120, 3182, 3183, 3234, 3234
Zero-point energy: 492.9 kJ/mol
Entropy at 298.15 K (vibrations below 60 cm^-1 counted as 60): 443.0 J/(mol K)
Rotational constants (GHz): 3.117, 0.395, 0.367

### NCCNc1ncc(C(F)(F)F)cc1Cl, C8H9ClF3N3

Vibrational wavenumbers, cm⁻¹: 13, 29, 74, 85, 108, 141, 150, 180, 243, 259, 264, 282, 321, 381, 419, 436, 452, 510, 527, 539, 591, 600, 647, 657, 726, 776, 801, 839, 900, 926, 932, 964, 966, 1018, 1075, 1105, 1112, 1158, 1168, 1195, 1200, 1244, 1290, 1303, 1332, 1351, 1367, 1393, 1425, 1437, 1485, 1513, 1520, 1574, 1610, 1659, 1662, 3001, 3016, 3089, 3114, 3197, 3211, 3509, 3591, 3599
Zero-point energy: 462.1 kJ/mol
Entropy at 298.15 K (vibrations below 60 cm^-1 counted as 60): 503.3 J/(mol K)
Rotational constants (GHz): 1.094, 0.248, 0.211

### CO[C@H]1CCN(C(=O)O)[C@H]1F, C6H10FNO3

Vibrational wavenumbers, cm⁻¹: 59, 84, 99, 124, 168, 172, 210, 265, 271, 391, 444, 466, 524, 539, 620, 660, 698, 787, 856, 896, 916, 975, 1004, 1034, 1090, 1116, 1148, 1183, 1190, 1202, 1230, 1254, 1266, 1290, 1316, 1345, 1356, 1392, 1394, 1420, 1483, 1488, 1503, 1504, 1518, 1540, 1805, 2974, 3004, 3068, 3070, 3085, 3120, 3144, 3149, 3150, 3810
Zero-point energy: 447.8 kJ/mol
Entropy at 298.15 K (vibrations below 60 cm^-1 counted as 60): 429.3 J/(mol K)
Rotational constants (GHz): 2.178, 0.743, 0.620